**Reaction thermochemistry (computed, isolated molecules, 298.15 K, from a machine-learned potential, ±0.6 kcal/mol)**

reaction: type; reaction enthalpy (kcal/mol)
CC(=O)CC1CS1 + hydrogen cyanide (C#N) → CC(O)(C#N)CC1CS1: addition of hydrogen cyanide to the carbonyl group; -11.6
CC(=O)CC1CS1 + hydrogen peroxide (OO) → CC(=O)CC1CS1=O + water (O): oxidation of the sulfur atom with hydrogen peroxide; -50.7
CC(=O)CC1CS1 + methanol (CO) → COC(C)(O)CC1CS1: addition of methanol to the carbonyl group; -9.9
CC(=O)CC1CS1 + chlorine (ClCl) → CC(=O)C(Cl)C1CS1 + hydrogen chloride (Cl): chlorination of a saturated carbon; -27.8
CC(=O)OC1CS1 + methane (C) → ethane (CC) + O=COC1CS1: exchange of groups with methane; 10.4
CC(=O)OC1CS1 + water (O) → acetic acid (CC(=O)O) + OC1CS1: hydrolysis of the C(=O)-O bond; 1.1
CC(=O)OC1CS1 + chlorine (ClCl) → O=C(CCl)OC1CS1 + hydrogen chloride (Cl): chlorination of a saturated carbon; -22.5
CC(=O)OC1CS1 + chlorine (ClCl) → CC(=O)OC1(Cl)CS1 + hydrogen chloride (Cl): chlorination of a saturated carbon; -25.4